## Conformers (calculated, isolated molecules, atoms numbered as in the SMILES, hydrogens last, ±0.1 kcal/mol)

### c1cc(N[C@@H]2CO[C@H]3CCNCS[C@@H]32)cnn1

| conformer | shape | ΔE (kcal/mol) |
| --- | --- | --- |
| 1 | C2-C3-N4-C5 14°; C3-N4-C5-C6 -77° | 0.00 |
| 2 | C2-C3-N4-C5 -166°; C3-N4-C5-C6 -78° | 0.63 |
| 3 | C2-C3-N4-C5 13°; C3-N4-C5-C6 -80° | 1.35 |
| 4 | C2-C3-N4-C5 -167°; C3-N4-C5-C6 -81° | 1.96 |
| 5 | C2-C3-N4-C5 11°; C3-N4-C5-C6 -83° | 3.17 |

### c1cc(N[C@@H]2CO[C@H]3CCNCS[C@H]32)cnn1

| conformer | shape | ΔE (kcal/mol) |
| --- | --- | --- |
| 1 | C2-C3-N4-C5 17°; C3-N4-C5-C6 -85° | 0.00 |
| 2 | C2-C3-N4-C5 -12°; C3-N4-C5-C6 -164° | 0.57 |
| 3 | C2-C3-N4-C5 -163°; C3-N4-C5-C6 -85° | 0.69 |
| 4 | C2-C3-N4-C5 17°; C3-N4-C5-C6 175° | 0.93 |
| 5 | C2-C3-N4-C5 -164°; C3-N4-C5-C6 174° | 1.63 |

### c1cc(NCC2(NCc3cnc[nH]3)CC2)c2ocnc2c1

| conformer | shape | ΔE (kcal/mol) |
| --- | --- | --- |
| 1 | C2-C3-N4-C5 -17°; C3-N4-C5-C6 176°; N4-C5-C6-N7 -61°; C5-C6-N7-C8 -66°; C6-N7-C8-C9 -80° | 0.00 |
| 2 | C2-C3-N4-C5 -133°; C3-N4-C5-C6 75°; N4-C5-C6-N7 -65°; C5-C6-N7-C8 -63°; C6-N7-C8-C9 -76° | 0.33 |
| 3 | C2-C3-N4-C5 -131°; C3-N4-C5-C6 172°; N4-C5-C6-N7 64°; C5-C6-N7-C8 58°; C6-N7-C8-C9 -110° | 0.34 |
| 4 | C2-C3-N4-C5 15°; C3-N4-C5-C6 56°; N4-C5-C6-N7 32°; C5-C6-N7-C8 70°; C6-N7-C8-C9 -71° | 1.17 |
| 5 | C2-C3-N4-C5 38°; C3-N4-C5-C6 70°; N4-C5-C6-N7 51°; C5-C6-N7-C8 -107°; C6-N7-C8-C9 170° | 1.92 |